## Reaction thermochemistry, computed (gas phase, 298.15 K, ±3 kJ/mol)

reaction	ΔH (kJ/mol)
N#CCOC(=O)NCNC(=O)CCl + Cl -> CC(=O)NCNC(=O)OCC#N + ClCl	108.2
CC(=O)NCNC(=O)OC(Cl)C#N + Cl -> CC(=O)NCNC(=O)OCC#N + ClCl	102.0
CC + N#CCOC(=O)NCNC=O -> CC(=O)NCNC(=O)OCC#N + C	-41.6
CC(=O)NCNC(=O)O + N#CCO -> CC(=O)NCNC(=O)OCC#N + O	-10.3
CC(=O)NCNC(=O)OCC(N)=O -> CC(=O)NCNC(=O)OCC#N + O	92.1
CC(=O)O + N#CCOC(=O)NCN -> CC(=O)NCNC(=O)OCC#N + O	-25.6
CC(=O)NCNC(=O)O + O=C(O)CO -> CC(=O)NCNC(=O)OCC(=O)O + O	-6.8
COC(=O)NCNC(C)=O + O=C=O -> CC(=O)NCNC(=O)OCC(=O)O	28.9
CC(=O)NC(Cl)NC(=O)OCC(=O)O + Cl -> CC(=O)NCNC(=O)OCC(=O)O + ClCl	112.0
CC(=O)O + COC(=O)NCNC(C)=O -> CC(=O)NCNC(=O)OCC(=O)O + C	-9.1
CC(=O)O + NCNC(=O)OCC(=O)O -> CC(=O)NCNC(=O)OCC(=O)O + O	-28.2
CC + O=CNCNC(=O)OCC(=O)O -> CC(=O)NCNC(=O)OCC(=O)O + C	-41.8
O=C(O)COC(=O)NCNC(=O)CCl + Cl -> CC(=O)NCNC(=O)OCC(=O)O + ClCl	105.9
CC(C)(C)C + COC(=O)NCNC(C)=O -> CC(=O)NCNC(=O)OCC(C)(C)C + C	-23.3
CC(=O)NCNC(=O)O + CC(C)(C)CO -> CC(=O)NCNC(=O)OCC(C)(C)C + O	-19.1
CC(C)C + CCOC(=O)NCNC(C)=O -> CC(=O)NCNC(=O)OCC(C)(C)C + C	-22.6
CC(=O)O + CC(C)(C)COC(=O)NCN -> CC(=O)NCNC(=O)OCC(C)(C)C + O	-26.6
CC(=O)NC(Cl)NC(=O)OCC(C)(C)C + Cl -> CC(=O)NCNC(=O)OCC(C)(C)C + ClCl	114.9
CC(C)(C)COC(=O)NCNC(=O)CCl + Cl -> CC(=O)NCNC(=O)OCC(C)(C)C + ClCl	109.2
CCOC(=O)NCNC(C)=O + NC=O -> CC(=O)NCNC(=O)OCC(N)=O + C	-28.5
CC + NC(=O)COC(=O)NCNC=O -> CC(=O)NCNC(=O)OCC(N)=O + C	-41.0
CC(=O)NCNC(=O)OCC(=O)O + N -> CC(=O)NCNC(=O)OCC(N)=O + O	-7.8
NC(=O)COC(=O)NCNC(=O)CCl + Cl -> CC(=O)NCNC(=O)OCC(N)=O + ClCl	107.2
CC(=O)NCNC(=O)OC(Cl)C(N)=O + Cl -> CC(=O)NCNC(=O)OCC(N)=O + ClCl	104.3
CC(=O)NCNC(=O)O + NC(=O)CO -> CC(=O)NCNC(=O)OCC(N)=O + O	-6.9